Reaction enthalpies from bond strengths (calculated, isolated molecules, 298.15 K, bond dissociation enthalpies in kcal/mol, ±0.6 kcal/mol):

CN(C)C(O)C(=O)OCC(=O)O + N (ammonia) → CN(C)C(N)O + O=COCC(=O)O: ΔH 7.7 kcal/mol
  broken: C-C in CN(C)C(O)C(=O)OCC(=O)O 88.9, N-H in N (ammonia) 107.2
  formed: C-N in CN(C)C(N)O 88.0, C-H in O=COCC(=O)O 100.4

CN(C)C(O)C(=O)OCC(C)(C)C + C (methane) → CC(O)N(C)C + CC(C)(C)COC=O: ΔH 8.1 kcal/mol
  broken: C-C in CN(C)C(O)C(=O)OCC(C)(C)C 87.6, C-H in C (methane) 104.7
  formed: C-C in CC(O)N(C)C 85.4, C-H in CC(C)(C)COC=O 98.8

CN(C)C(O)C(=O)OCCl + Cl (hydrogen chloride) → CN(C)C(O)C(=O)OC(Cl)Cl + [H][H] (hydrogen): ΔH 19.7 kcal/mol
  broken: C-H in CN(C)C(O)C(=O)OCCl 99.1, Cl-H in Cl (hydrogen chloride) 103.0
  formed: C-Cl in CN(C)C(O)C(=O)OC(Cl)Cl 78.3, H-H in [H][H] (hydrogen) 104.1